Enthalpies of isomers, computed (gas phase, 298.15 K)

C15H17F2N3O (±0.04 eV)

isomer: relative enthalpy (eV)
- CCOc1ncnnc1CCCc1cccc(C(F)F)c1: 0.401
- C[C@](CN)(C(F)F)[C@H]1C[C@]1(C#N)C(=O)Nc1ccccc1: 0.000

C11H21N (±0.01 eV)

- C/N=C(/CC1CCC1)C(C)(C)C: 0.214
- C/N=C(\CC1CCC1)C(C)(C)C: 0.000

C16H18N4O3S (±0.015 eV)

- O=C(c1nccc2c1CCO2)[C@H](N[C@H]1CCOCS1)n1ccnc1: 0.000
- O=C(c1nccc2c1CCO2)[C@H](N[C@@H]1CCOCS1)n1ccnc1: 0.012

C10H15NO (±0.01 eV)

- C#CC/N=C(\CC1CCC1)OC: 0.000
- C#CC/N=C(/CC1CCC1)OC: 0.177

C13H27ClN4O4S2 (±0.015 eV)

- CO[C@]1(S(=O)(=O)N[C@H]2C[C@@H](N(C)C)C[C@@H]2NN)CS[C@@H](Cl)[C@@H]1CO: 0.252
- CO[C@]1(S(=O)(=O)N[C@H]2C[C@@H](N(C)C)C[C@@H]2NN)CS[C@@H](Cl)[C@H]1CO: 0.436
- CO[C@]1(S(=O)(=O)N[C@H]2C[C@@H](N(C)C)C[C@H]2NN)CS[C@@H](Cl)[C@@H]1CO: 0.000
- CO[C@]1(S(=O)(=O)N[C@H]2C[C@@H](N(C)C)C[C@@H]2NN)CS[C@H](Cl)[C@@H]1CO: 0.343

C6H7FO4 (±0.009 eV)

- CC(=O)O[C@H]1C[C@@H](F)OC1=O: 0.082
- CC(=O)O[C@H]1C[C@H](F)OC1=O: 0.000

C16H16F3N3O2 (±0.015 eV)

- CCc1[nH]cc(/N=C/c2ccc(F)cn2)c1O[C@H](C=O)CC(F)F: 0.000
- CCc1[nH]cc(/N=C\c2ccc(F)cn2)c1O[C@H](C=O)CC(F)F: 0.312

C5H5Cl2N5O (±0.01 eV)

- N[C@H]1[C@H](Cl)[C@@]1(Cl)/N=N/c1cnon1: 0.008
- N[C@H]1[C@@H](Cl)[C@@]1(Cl)/N=N/c1cnon1: 0.074
- N[C@H]1[C@H](Cl)[C@]1(Cl)/N=N/c1cnon1: 0.000